Bond strengths (calculated, isolated molecules, 298.15 K, some bonds left out, from a machine-learned potential, ±0.03 eV)

**OC(Cc1cccc2c1CC2)C(F)F**

| bond | radicals formed | bond dissociation enthalpy (eV) |
| --- | --- | --- |
| C-O | [OH] + FC(F)[CH]Cc1cccc2c1CC2 | 4.212 |
| C-C | O[CH]C(F)F + [CH2]c1cccc2c1CC2 | 3.329 |
| C-C | [CH2]C(O)C(F)F + [c]1cccc2c1CC2 | 4.536 |
| C-C | O[CH]Cc1cccc2c1CC2 + F[CH]F | 3.977 |
| C-F | OC([CH]F)Cc1cccc2c1CC2 + [F] | 5.295 |
| O-H | [O]C(Cc1cccc2c1CC2)C(F)F + [H] | 4.687 |
| C-H | O[C](Cc1cccc2c1CC2)C(F)F + [H] | 4.111 |
| C-H | OC([CH]c1cccc2c1CC2)C(F)F + [H] | 3.868 |
| C-H | OC(Cc1[c]ccc2c1CC2)C(F)F + [H] | 4.871 |
| C-H | OC(Cc1c[c]cc2c1CC2)C(F)F + [H] | 4.866 |
| C-H | OC(Cc1cc[c]c2c1CC2)C(F)F + [H] | 4.886 |
| C-H | OC(Cc1cccc2c1[CH]C2)C(F)F + [H] | 4.030 |
| C-H | OC(Cc1cccc2c1C[CH]2)C(F)F + [H] | 4.030 |
| C-H | OC(Cc1cccc2c1CC2)[C](F)F + [H] | 4.445 |

**OC(Cc1nnc2n[nH]nc2n1)C(F)F**

| bond | radicals formed | bond dissociation enthalpy (eV) |
| --- | --- | --- |
| C-O | [OH] + FC(F)[CH]Cc1nnc2n[nH]nc2n1 | 4.281 |
| C-C | O[CH]C(F)F + [CH2]c1nnc2n[nH]nc2n1 | 3.417 |
| C-C | [CH2]C(O)C(F)F + [c]1nnc2n[nH]nc2n1 | 4.622 |
| C-C | O[CH]Cc1nnc2n[nH]nc2n1 + F[CH]F | 3.909 |
| C-F | OC([CH]F)Cc1nnc2n[nH]nc2n1 + [F] | 5.280 |
| O-H | [O]C(Cc1nnc2n[nH]nc2n1)C(F)F + [H] | 4.770 |
| C-H | O[C](Cc1nnc2n[nH]nc2n1)C(F)F + [H] | 4.058 |
| C-H | OC([CH]c1nnc2n[nH]nc2n1)C(F)F + [H] | 3.943 |
| N-H | OC(Cc1nnc2c(n1)=N[N]N=2)C(F)F + [H] | 4.544 |
| C-H | OC(Cc1nnc2n[nH]nc2n1)[C](F)F + [H] | 4.473 |

**OC(Cc1nnco1)Oc1cc2c(c3[nH]cnc13)CC2**

| bond | radicals formed | bond dissociation enthalpy (eV) |
| --- | --- | --- |
| C-O | [OH] + [CH](Cc1nnco1)Oc1cc2c(c3[nH]cnc13)CC2 | 4.579 |
| C-C | O[CH]Oc1cc2c(c3[nH]cnc13)CC2 + [CH2]c1nnco1 | 3.529 |
| C-C | [CH2]C(O)Oc1cc2c(c3[nH]cnc13)CC2 + [c]1nnco1 | 5.125 |
| C-O | O[CH]Cc1nnco1 + [O]c1cc2c(c3[nH]cnc13)CC2 | 3.048 |
| C-O | [O]C(O)Cc1nnco1 + [c]1cc2c(c3[nH]cnc13)CC2 | 4.664 |
| O-H | [O]C(Cc1nnco1)Oc1cc2c(c3[nH]cnc13)CC2 + [H] | 4.832 |
| C-H | O[C](Cc1nnco1)Oc1cc2c(c3[nH]cnc13)CC2 + [H] | 4.232 |
| C-H | OC([CH]c1nnco1)Oc1cc2c(c3[nH]cnc13)CC2 + [H] | 4.016 |
| C-H | OC(Cc1nn[c]o1)Oc1cc2c(c3[nH]cnc13)CC2 + [H] | 5.221 |
| C-H | OC(Cc1nnco1)Oc1[c]c2c(c3[nH]cnc13)CC2 + [H] | 5.002 |
| N-H | OC(Cc1nnco1)Oc1cc2c(c3c1N=C[N]3)CC2 + [H] | 3.968 |
| C-H | OC(Cc1nnco1)Oc1cc2c(c3[nH][c]nc13)CC2 + [H] | 5.082 |
| C-H | OC(Cc1nnco1)Oc1cc2c(c3[nH]cnc13)[CH]C2 + [H] | 3.978 |
| C-H | OC(Cc1nnco1)Oc1cc2c(c3[nH]cnc13)C[CH]2 + [H] | 4.037 |

**OC(Cl)(c1nnsn1)C1(SCc2nnon2)CC1**

| bond | radicals formed | bond dissociation enthalpy (eV) |
| --- | --- | --- |
| C-O | [OH] + Cl[C](c1nnsn1)C1(SCc2nnon2)CC1 | 3.725 |
| C-Cl | O[C](c1nnsn1)C1(SCc2nnon2)CC1 + [Cl] | 2.823 |
| C-C | O[C](Cl)C1(SCc2nnon2)CC1 + [c]1nnsn1 | 4.388 |
| C-C | O[C](Cl)c1nnsn1 + C1C[C]1SCc1nnon1 | 3.451 |
| C-S | OC(Cl)([C]1CC1)c1nnsn1 + [S]Cc1nnon1 | 3.628 |
| C-S | OC(Cl)(c1nnsn1)C1([S])CC1 + [CH2]c1nnon1 | 2.675 |
| C-C | [CH2]SC1(C(O)(Cl)c2nnsn2)CC1 + [c]1nnon1 | 4.731 |
| O-H | [O]C(Cl)(c1nnsn1)C1(SCc2nnon2)CC1 + [H] | 4.786 |
| C-H | OC(Cl)(c1nnsn1)C1(S[CH]c2nnon2)CC1 + [H] | 3.724 |
| C-H | OC(Cl)(c1nnsn1)C1(SCc2nnon2)[CH]C1 + [H] | 4.749 |

**OC(Cn1cccc1)OCc1nnno1**

| bond | radicals formed | bond dissociation enthalpy (eV) |
| --- | --- | --- |
| C-O | [OH] + [CH](Cn1cccc1)OCc1nnno1 | 4.427 |
| C-C | O[CH]OCc1nnno1 + [CH2]n1cccc1 | 3.640 |
| C-N | [CH2]C(O)OCc1nnno1 + C1=C[N]C=C1 | 3.598 |
| C-O | O[CH]Cn1cccc1 + [O]Cc1nnno1 | 4.070 |
| C-O | [O]C(O)Cn1cccc1 + [CH2]c1nnno1 | 3.342 |
| O-H | [O]C(Cn1cccc1)OCc1nnno1 + [H] | 4.676 |
| C-H | O[C](Cn1cccc1)OCc1nnno1 + [H] | 4.138 |
| C-H | OC([CH]n1cccc1)OCc1nnno1 + [H] | 4.232 |
| C-H | OC(Cn1[c]ccc1)OCc1nnno1 + [H] | 5.191 |
| C-H | OC(Cn1c[c]cc1)OCc1nnno1 + [H] | 5.172 |
| C-H | OC(Cn1cccc1)O[CH]c1nnno1 + [H] | 3.703 |

**OC(F)(F)c1nnon1**

| bond | radicals formed | bond dissociation enthalpy (eV) |
| --- | --- | --- |
| C-O | [OH] + F[C](F)c1nnon1 | 4.543 |
| C-F | O[C](F)c1nnon1 + [F] | 4.982 |
| C-C | O[C](F)F + [c]1nnon1 | 4.831 |
| O-H | [O]C(F)(F)c1nnon1 + [H] | 5.073 |

**OC(F)c1cnc(Cl)c(C(F)(F)F)c1**

| bond | radicals formed | bond dissociation enthalpy (eV) |
| --- | --- | --- |
| C-O | [OH] + F[CH]c1cnc(Cl)c(C(F)(F)F)c1 | 3.956 |
| C-F | O[CH]c1cnc(Cl)c(C(F)(F)F)c1 + [F] | 4.475 |
| C-C | O[CH]F + FC(F)(F)c1c[c]cnc1Cl | 4.502 |
| C-Cl | OC(F)c1cn[c]c(C(F)(F)F)c1 + [Cl] | 3.939 |
| C-C | OC(F)c1c[c]c(Cl)nc1 + F[C](F)F | 4.680 |
| C-F | OC(F)c1cnc(Cl)c([C](F)F)c1 + [F] | 5.163 |
| O-H | [O]C(F)c1cnc(Cl)c(C(F)(F)F)c1 + [H] | 4.640 |
| C-H | O[C](F)c1cnc(Cl)c(C(F)(F)F)c1 + [H] | 3.861 |
| C-H | OC(F)c1[c]nc(Cl)c(C(F)(F)F)c1 + [H] | 4.716 |
| C-H | OC(F)c1[c]c(C(F)(F)F)c(Cl)nc1 + [H] | 4.980 |

**OC(N=Cc1ccccn1)c1ccccc1**

| bond | radicals formed | bond dissociation enthalpy (eV) |
| --- | --- | --- |
| C-O | [OH] + [CH](N=Cc1ccccn1)c1ccccc1 | 3.133 |
| C-N | O[CH]c1ccccc1 + [N]=Cc1ccccn1 | 2.822 |
| C-C | [CH]=NC(O)c1ccccc1 + [c]1ccccn1 | 4.460 |
| C-C | O[CH]N=Cc1ccccn1 + [c]1ccccc1 | 3.198 |
| O-H | [O]C(N=Cc1ccccn1)c1ccccc1 + [H] | 4.631 |
| C-H | O[C](N=Cc1ccccn1)c1ccccc1 + [H] | 2.999 |
| C-H | OC(N=[C]c1ccccn1)c1ccccc1 + [H] | 4.375 |
| C-H | OC(N=Cc1[c]cccn1)c1ccccc1 + [H] | 4.971 |
| C-H | OC(N=Cc1c[c]ccn1)c1ccccc1 + [H] | 4.864 |
| C-H | OC(N=Cc1cc[c]cn1)c1ccccc1 + [H] | 4.924 |
| C-H | OC(N=Cc1ccc[c]n1)c1ccccc1 + [H] | 4.672 |
| C-H | OC(N=Cc1ccccn1)c1[c]cccc1 + [H] | 4.910 |
| C-H | OC(N=Cc1ccccn1)c1c[c]ccc1 + [H] | 4.878 |
| C-H | OC(N=Cc1ccccn1)c1cc[c]cc1 + [H] | 4.894 |